**Tautomers (calculated, gas phase, 298.15 K, ±0.4 kcal/mol)**

tautomer A	tautomer B	ΔH (A to B) (kcal/mol)	ΔG (A to B) (kcal/mol)	B at equilibrium (%)
CSC=C(O)OCCO	CSCC(=O)OCCO	-19.7	-19.6	>99